## Computed reaction thermochemistry (isolated molecules, 298.15 K, ±3 kJ/mol)

reaction	type	reaction enthalpy (kJ/mol)	Gibbs energy of reaction (kJ/mol)
CC(=O)CC#CCC(C)(C)C + hydrogen cyanide (C#N) -> CC(C)(C)CC#CCC(C)(O)C#N	addition of hydrogen cyanide to the carbonyl group	-56	-5
CC(=O)CC#CCC(C)(C)C + chlorine (ClCl) -> CC(=O)CC#CC(Cl)C(C)(C)C + hydrogen chloride (Cl)	chlorination of a saturated carbon	-114	-111
CC(=O)CC#CCC(C)(C)C + methanol (CO) -> COC(C)(O)CC#CCC(C)(C)C	addition of methanol to the carbonyl group	-46	13
CC(=O)CC#CCC(C)(C)C + methane (C) -> (2-oxopropyl)acetylene (C#CCC(C)=O) + CCC(C)(C)C	exchange of groups with methane	37	28
CC(C)(Br)CC(F)(F)F + methane (C) -> ethane (CC) + CC(Br)CC(F)(F)F	exchange of groups with methane	20	13
CC(C)(Br)CC(F)(F)F + ammonia (N) -> CC(C)(N)CC(F)(F)F + hydrogen bromide (Br)	exchange of bromine for amino	13	15
CC(C)(Br)CC(F)(F)F + chlorine (ClCl) -> CC(Br)(CCl)CC(F)(F)F + hydrogen chloride (Cl)	chlorination of a saturated carbon	-112	-109
CC(C)(Br)CC(F)(F)F -> C=C(C)CC(F)(F)F + hydrogen bromide (Br)	loss of hydrogen bromide	70	22
C=CCOC(=O)Cc1ccc(Cl)cc1 + hydrogen bromide (Br) -> O=C(Cc1ccc(Cl)cc1)OCCCBr	addition of hydrogen bromide to the C=C bond	-81	-32
C=CCOC(=O)Cc1ccc(Cl)cc1 + chlorine (ClCl) -> C=CCOC(=O)Cc1ccc(Cl)c(Cl)c1 + hydrogen chloride (Cl)	chlorination of the aromatic ring	-112	-109
C=CCOC(=O)Cc1ccc(Cl)cc1 + chlorine (ClCl) -> C=CCOC(=O)Cc1ccc(Cl)cc1Cl + hydrogen chloride (Cl)	chlorination of the aromatic ring	-120	-118
C=CCOC(=O)Cc1ccc(Cl)cc1 + 1,3-butadiene (C=CC=C) -> O=C(Cc1ccc(Cl)cc1)OCC1CC=CCC1	Diels-Alder reaction with 1,3-butadiene	-176	-111
NCC(=O)NCC=O + chlorine (ClCl) -> NC(Cl)C(=O)NCC=O + hydrogen chloride (Cl)	chlorination of a saturated carbon	-132	-128
NCC(=O)NCC=O + methanol (CO) -> COC(O)CNC(=O)CN	addition of methanol to the carbonyl group	-60	-3
NCC(=O)NCC=O + chlorine (ClCl) -> NCC(=O)NC(Cl)C=O + hydrogen chloride (Cl)	chlorination of a saturated carbon	-121	-119
NCC(=O)NCC=O + water (O) -> NCC(=O)NCC(O)O	hydration of the carbonyl group	-42	9